Reaction enthalpies from bond strengths (computed, gas phase, 298.15 K, bond dissociation enthalpies in kJ/mol, from a machine-learned potential, ±2 kJ/mol)

Cc1cscc1S + Cl (hydrogen chloride) → Cc1c(S)csc1Cl + [H][H] (hydrogen); broken C-H in Cc1cscc1S 492.9, Cl-H in Cl (hydrogen chloride) 431.1; formed C-Cl in Cc1c(S)csc1Cl 412.3, H-H in [H][H] (hydrogen) 435.4; ΔH 924.0 - 847.7 = 76.3 kJ/mol

CC=C(C1CC1)P(C)C + C (methane) → CP(C)C + CC=CC1CC1; broken P-C in CC=C(C1CC1)P(C)C 331.2, C-H in C (methane) 438.0; formed P-C in CP(C)C 310.6, C-H in CC=CC1CC1 447.4; ΔH 769.2 - 758.0 = 11.2 kJ/mol

CSC(O)C(=O)OCC(C)=O + [H][H] (hydrogen) → C (methane) + CC(=O)COC(=O)C(O)S; broken C-S in CSC(O)C(=O)OCC(C)=O 317.7, H-H in [H][H] (hydrogen) 435.4; formed C-H in C (methane) 438.0, S-H in CC(=O)COC(=O)C(O)S 371.3; ΔH 753.1 - 809.3 = -56.2 kJ/mol

NC(=O)N1CCC(F)C1 + F (hydrogen fluoride) → NF + O=CN1CCC(F)C1; broken N-C in NC(=O)N1CCC(F)C1 404.9, F-H in F (hydrogen fluoride) 570.3; formed N-F in NF 291.8, C-H in O=CN1CCC(F)C1 393.7; ΔH 975.2 - 685.5 = 289.7 kJ/mol

CC(=O)c1cnccc1CO + OO (hydrogen peroxide) → CC(=O)c1cnccc1C(O)O + O (water); broken C-H in CC(=O)c1cnccc1CO 321.8, O-O in OO (hydrogen peroxide) 209.5; formed C-O in CC(=O)c1cnccc1C(O)O 333.9, H-O in O (water) 496.4; ΔH 531.3 - 830.3 = -299.0 kJ/mol

COCC(=N)[SiH3] + C (methane) → COC (dimethyl ether) + CC(=N)[SiH3]; broken O-C in COCC(=N)[SiH3] 317.0, C-H in C (methane) 438.0; formed O-C in COC (dimethyl ether) 349.5, C-H in CC(=N)[SiH3] 384.7; ΔH 755.0 - 734.2 = 20.8 kJ/mol

FC(F)(F)c1ccc(CCCBr)cc1 + N (ammonia) → NCCCc1ccc(C(F)(F)F)cc1 + Br (hydrogen bromide); broken C-Br in FC(F)(F)c1ccc(CCCBr)cc1 302.2, N-H in N (ammonia) 448.6; formed C-N in NCCCc1ccc(C(F)(F)F)cc1 361.6, Br-H in Br (hydrogen bromide) 364.7; ΔH 750.8 - 726.3 = 24.5 kJ/mol